**Reaction energies (computed, isolated molecules, 298.15 K, ±0.7 kcal/mol)**

{"reaction": "O=C(O)CCC=C=CB(O)O + Br -> O=C(O)CCCC(Br)=CB(O)O", "type": "addition of hydrogen bromide to the C=C bond", "reaction_enthalpy_kcal_per_mol": -24.0, "delta_g_kcal_per_mol": -13.6}
{"reaction": "O=C(O)CCC=C=CB(O)O + O -> O=C(O)CCC=C(O)CB(O)O", "type": "addition of water to the C=C bond", "reaction_enthalpy_kcal_per_mol": -22.3, "delta_g_kcal_per_mol": -11.2}
{"reaction": "O=C(O)CCC=C=CCO -> O=CC=C=CCCC(=O)O + [H][H]", "type": "loss of hydrogen from the alcohol", "reaction_enthalpy_kcal_per_mol": 14.5, "delta_g_kcal_per_mol": 5.2}
{"reaction": "O=C(O)CCC=C=CCO + CO -> COC(=O)CCC=C=CCO + O", "type": "esterification with methanol", "reaction_enthalpy_kcal_per_mol": -6.3, "delta_g_kcal_per_mol": -4.6}
{"reaction": "O=CCC=C=C[N+](=O)[O-] + CN -> CN=CCC=C=C[N+](=O)[O-] + O", "type": "imine formation with methylamine", "reaction_enthalpy_kcal_per_mol": -5.6, "delta_g_kcal_per_mol": -4.1}
{"reaction": "O=CCC=C=C[N+](=O)[O-] + OO -> O=C(O)CC=C=C[N+](=O)[O-] + O", "type": "oxidation of the C(=O)-H group with hydrogen peroxide", "reaction_enthalpy_kcal_per_mol": -88.4, "delta_g_kcal_per_mol": -87.0}
{"reaction": "O=[N+]([O-])CC=C=CCO + C=CC=C -> O=[N+]([O-])CC1CC=CCC1=CCO", "type": "Diels-Alder reaction with 1,3-butadiene", "reaction_enthalpy_kcal_per_mol": -53.0, "delta_g_kcal_per_mol": -37.7}
{"reaction": "O=[N+]([O-])CC=C=CCO + ClCl -> O=[N+]([O-])CC=C=CC(O)Cl + Cl", "type": "chlorination of a saturated carbon", "reaction_enthalpy_kcal_per_mol": -32.6, "delta_g_kcal_per_mol": -31.7}
{"reaction": "O=[N+]([O-])CC=C=CCc1ccccc1 + 3 [H][H] -> NCC=C=CCc1ccccc1 + 2 O", "type": "reduction of the nitro group with hydrogen", "reaction_enthalpy_kcal_per_mol": -104.6, "delta_g_kcal_per_mol": -101.5}
{"reaction": "O=[N+]([O-])CC=C=CCc1ccccc1 + Br -> O=[N+]([O-])CCC(Br)=CCc1ccccc1", "type": "addition of hydrogen bromide to the C=C bond", "reaction_enthalpy_kcal_per_mol": -30.1, "delta_g_kcal_per_mol": -18.4}
{"reaction": "OCC=C=CCB(O)O + C=CC=C -> OCC=C1CC=CCC1CB(O)O", "type": "Diels-Alder reaction with 1,3-butadiene", "reaction_enthalpy_kcal_per_mol": -46.7, "delta_g_kcal_per_mol": -32.1}
{"reaction": "OCC=C=CCB(O)O + C -> CB(O)O + CC=C=CCO", "type": "exchange of groups with methane", "reaction_enthalpy_kcal_per_mol": 4.5, "delta_g_kcal_per_mol": 0.8}